Acidities of N#Cc1ccc(CSC(=O)C[N+](=O)[O-])cc1, computed (gas phase, 298.15 K, machine-learned potential, ±0.6 kcal/mol)

ion formed	atom	deprotonation enthalpy (kcal/mol)
N#Cc1ccc(CSC(=O)[CH-][N+](=O)[O-])cc1	C	321.6